# Conformers of CC(C)(C)COC(=O)[C@@H](O)S(C)(=O)=O, calculated (gas phase, atoms numbered as in the SMILES, hydrogens last, machine-learned potential, ±0.4 kJ/mol)

| conformer | shape | relative energy (kJ/mol) |
| --- | --- | --- |
| 1 | C1-C2-C5-O6 -57°; C2-C5-O6-C7 -104°; C5-O6-C7-O8 -3°; O6-C7-C9-O10 172°; C7-C9-O10-H27 16°; hydrogen bond O10-H···O8 2.04 Å | 0.0 |
| 2 | C1-C2-C5-O6 62°; C2-C5-O6-C7 -167°; C5-O6-C7-O8 -5°; O6-C7-C9-O10 176°; C7-C9-O10-H27 12°; hydrogen bond O10-H···O8 2.02 Å | 0.7 |
| 3 | C1-C2-C5-O6 179°; C2-C5-O6-C7 106°; C5-O6-C7-O8 -4°; O6-C7-C9-O10 172°; C7-C9-O10-H27 15°; hydrogen bond O10-H···O8 2.03 Å | 6.5 |
| 4 | C1-C2-C5-O6 62°; C2-C5-O6-C7 -171°; C5-O6-C7-O8 -6°; O6-C7-C9-O10 155°; C7-C9-O10-H27 18°; hydrogen bond O10-H···O8 2.11 Å | 6.9 |